**Conformers (calculated, gas phase, atoms numbered as in the SMILES, hydrogens last, ±0.4 kJ/mol)**

COc1ccc([SiH2]CB(O)O)cc1:

conformer: shape, relative energy (kJ/mol)
1: C1-O2-C3-C4 -1°; C5-C6-Si7-C8 101°; C6-Si7-C8-B9 -62°; Si7-C8-B9-O10 -119°; C8-B9-O10-H23 178°, 0.00
2: C1-O2-C3-C4 180°; C5-C6-Si7-C8 102°; C6-Si7-C8-B9 -61°; Si7-C8-B9-O10 -120°; C8-B9-O10-H23 179°, 0.47
3: C1-O2-C3-C4 -1°; C5-C6-Si7-C8 71°; C6-Si7-C8-B9 -58°; Si7-C8-B9-O10 -63°; C8-B9-O10-H23 0°, 5.46

CC#CCBC(N)=O:

1: C3-C4-B5-C6 -93°; C4-B5-C6-N7 73°; B5-C6-N7-H15 -7°, 0.00
2: C3-C4-B5-C6 -93°; C4-B5-C6-N7 74°; B5-C6-N7-H15 -6°, 0.03
3: C3-C4-B5-C6 180°; C4-B5-C6-N7 180°; B5-C6-N7-H15 0°, 14.31
4: C3-C4-B5-C6 180°; C4-B5-C6-N7 1°; B5-C6-N7-H15 -180°, 25.66

C=C(CN)CO/C=C/CN:

1: C1-C2-C3-N4 -118°; C2-C3-N4-H15 72°; C1-C2-C5-O6 -121°; C2-C5-O6-C7 -177°; C5-O6-C7-C8 -1°, 0.00
2: C1-C2-C3-N4 6°; C2-C3-N4-H15 68°; C1-C2-C5-O6 -122°; C2-C5-O6-C7 -178°; C5-O6-C7-C8 -1°, 1.43
3: C1-C2-C3-N4 -7°; C2-C3-N4-H15 173°; C1-C2-C5-O6 -125°; C2-C5-O6-C7 -179°; C5-O6-C7-C8 0°, 1.66
4: C1-C2-C3-N4 -124°; C2-C3-N4-H15 69°; C1-C2-C5-O6 -10°; C2-C5-O6-C7 -80°; C5-O6-C7-C8 5°, 3.36
5: C1-C2-C3-N4 0°; C2-C3-N4-H15 -62°; C1-C2-C5-O6 123°; C2-C5-O6-C7 179°; C5-O6-C7-C8 1°, 4.54

O=C(N[C@H]1CCCN1)N(/C=N\O)C1CC1:

1: O1-C2-N3-C4 -8°; C2-N3-C4-C5 80°; O1-C2-N9-C10 0°; C2-N9-C10-N11 151°; C10-N11-O12-H26 -176°, 0.00
2: O1-C2-N3-C4 -5°; C2-N3-C4-C5 -173°; O1-C2-N9-C10 0°; C2-N9-C10-N11 -150°; C10-N11-O12-H26 175°, 0.03
3: O1-C2-N3-C4 -12°; C2-N3-C4-C5 173°; O1-C2-N9-C10 -1°; C2-N9-C10-N11 -150°; C10-N11-O12-H26 176°, 0.59
4: O1-C2-N3-C4 11°; C2-N3-C4-C5 82°; O1-C2-N9-C10 1°; C2-N9-C10-N11 -149°; C10-N11-O12-H26 176°, 11.04
5: O1-C2-N3-C4 3°; C2-N3-C4-C5 -61°; O1-C2-N9-C10 -1°; C2-N9-C10-N11 -151°; C10-N11-O12-H26 176°, 11.14